Acidities (computed, isolated molecules, 298.15 K, from a machine-learned potential, ±0.6 kcal/mol):

COC(=O)c1cccc2ccc(C(C)=O)cc12

| ion formed | atom | deprotonation enthalpy (kcal/mol) |
| --- | --- | --- |
| [CH2-]C(=O)c1ccc2cccc(C(=O)OC)c2c1 | C | 359.6 |

COC(=O)c1cccc2ccc(C(N)=O)cc12

| ion formed | atom | deprotonation enthalpy (kcal/mol) |
| --- | --- | --- |
| COC(=O)c1cccc2ccc(C([NH-])=O)cc12 | N | 351.6 |

COC(=O)c1cccc2ccc(CN)cc12

| ion formed | atom | deprotonation enthalpy (kcal/mol) |
| --- | --- | --- |
| COC(=O)c1cccc2ccc(C[NH-])cc12 | N | 385.1 |

COC(=O)c1cccc2ccc(CO)cc12

| ion formed | atom | deprotonation enthalpy (kcal/mol) |
| --- | --- | --- |
| COC(=O)c1cccc2ccc(C[O-])cc12 | O | 366.5 |